Enthalpies of isomers (calculated, isolated molecules, 298.15 K)

**C13H15F3NO3P (±0.013 eV)**

isomer: enthalpy above the lowest of these (eV)
CP(C)Oc1cccc2c1[C@H](C(F)(F)F)[C@@H]([N+](=O)[O-])CC2: 0.000
CP(C)Oc1cccc2c1[C@H](C(F)(F)F)[C@H]([N+](=O)[O-])CC2: 0.079

**C7H13N3 (±0.02 eV)**

N#C[C@H]1CCC[C@@H](CN)N1: 0.000
N#CC1CCN(CN)CC1: 0.131
N#CN1CCC(CN)CC1: 0.293
CN(C)c1ccc(CN)[nH]1: 0.446
CCN1CCN(C#N)CC1: 0.704
CN(C)[C@H]1CCN(C#N)C1: 0.961
CN(C)N1CC[C@H](C#N)C1: 1.537
C#CN1CCN(CN)CC1: 2.321

**C13H16N2O6S2 (±0.04 eV)**

CO[C@H]1[C@@](CO)(Sc2cc(C(=O)OCCO)no2)[C@@]1(N)C#CS: 0.000
C=C[C@H]1S[C@@]1(OC)OCCc1cc(S(=O)(=O)C[N+](=O)[O-])ccn1: 0.221

**C14H18F3N3O4 (±0.015 eV)**

CCN[C@H](OC(F)(F)F)c1ncoc1[C@@](C)(OCC)c1cnoc1: 0.000
CCN[C@H](OC(F)(F)F)c1ncoc1[C@](C)(OCC)c1cnoc1: 0.067